Bonds broken and formed (computed, gas phase, 298.15 K, bond dissociation enthalpies in kJ/mol, from a machine-learned potential, ±3 kJ/mol):

N#Cc1ccc(COCc2cccs2)cc1 + methane, C → CCOCc1ccc(C#N)cc1 + thiophene, c1ccsc1; broken C-C in N#Cc1ccc(COCc2cccs2)cc1 443.1, C-H in methane, C 438.0; formed C-C in CCOCc1ccc(C#N)cc1 369.2, C-H in thiophene, c1ccsc1 493.2; ΔH 881.1 - 862.4 = 18.7 kJ/mol